# Calculated enthalpies of isomers (isolated molecules, 298.15 K, machine-learned potential, ±1 kJ/mol)

## C12H14N2O2

isomer,ΔH relative to the lowest isomer listed (kJ/mol)
C=C(C)/C=N/OC(=O)Cc1ccc(N)cc1,0
C=C(C)/C=N\OC(=O)Cc1ccc(N)cc1,14

## C7H14

isomer,ΔH relative to the lowest isomer listed (kJ/mol)
CC[C@H]1CC[C@@H]1C,0
CC[C@H]1CC[C@H]1C,7

## C12H14ClNO

isomer,ΔH relative to the lowest isomer listed (kJ/mol)
CC(=O)N[C@H]1CC[C@@H]1c1ccc(Cl)cc1,0
CC(=O)N[C@H]1CC[C@H]1c1ccc(Cl)cc1,2

## C11H13FO3

isomer,ΔH relative to the lowest isomer listed (kJ/mol)
CC(=O)C[C@H](O)[C@@H](O)c1ccc(F)cc1,0
CC(=O)C[C@H](O)[C@H](O)c1ccc(F)cc1,5